Reaction enthalpies from bond strengths (computed, gas phase, 298.15 K, bond dissociation enthalpies in kJ/mol, from a machine-learned potential, ±2 kJ/mol)

NC(=O)c1cccnc1C(=O)O + bromine (BrBr) -> NC(=O)c1cccnc1Br + O=C(O)Br
Broken: C-C in NC(=O)c1cccnc1C(=O)O 408.6, Br-Br in bromine (BrBr) 192.5
Formed: C-Br in NC(=O)c1cccnc1Br 302.7, C-Br in O=C(O)Br 287.7
ΔH = 601.1 - 590.4 = 10.7 kJ/mol

CP(C)CC[N+](C)(C)[O-] + hydrogen fluoride (F) -> CP(C)CF + C[N+](C)(C)[O-]
Broken: C-C in CP(C)CC[N+](C)(C)[O-] 358.1, F-H in hydrogen fluoride (F) 570.3
Formed: C-F in CP(C)CF 440.5, C-H in C[N+](C)(C)[O-] 424.2
ΔH = 928.4 - 864.7 = 63.7 kJ/mol

OCN1CC1c1ccncc1 + chloromethane (CCl) -> Cc1ccncc1 + OCN1CC1Cl
Broken: C-C in OCN1CC1c1ccncc1 461.2, C-Cl in chloromethane (CCl) 349.7
Formed: C-C in Cc1ccncc1 432.1, C-Cl in OCN1CC1Cl 371.3
ΔH = 810.9 - 803.4 = 7.5 kJ/mol